**Conformers, calculated (isolated molecules, atoms numbered as in the SMILES, hydrogens last, machine-learned potential, ±0.004 eV)**

CC(=O)N[C@H]1CC[C@@H]2CCC[C@@H]2C1:

conformer	shape	ΔE (eV)
1	C1-C2-N4-C5 180°; C2-N4-C5-C6 82°; N4 on C5 equatorial; C9 on C8 equatorial; C11 on C12 axial	0.000
2	C1-C2-N4-C5 179°; C2-N4-C5-C6 79°; N4 on C5 axial; C9 on C8 axial; C11 on C12 equatorial	0.037
3	C1-C2-N4-C5 -180°; C2-N4-C5-C6 -62°; N4 on C5 equatorial; C9 on C8 equatorial; C11 on C12 axial	0.083
4	C1-C2-N4-C5 10°; C2-N4-C5-C6 88°; N4 on C5 equatorial; C9 on C8 equatorial; C11 on C12 axial	0.107
5	C1-C2-N4-C5 -13°; C2-N4-C5-C6 150°; N4 on C5 equatorial; C9 on C8 equatorial; C11 on C12 axial	0.109

CC(=O)Oc1ccc2ccc(S)cc2n1:

conformer	shape	ΔE (eV)
1	C1-C2-O4-C5 -180°; C2-O4-C5-C6 -67°; C10-C11-S12-H23 -180°	0.000
2	C1-C2-O4-C5 179°; C2-O4-C5-C6 -63°; C10-C11-S12-H23 2°	0.012
3	C1-C2-O4-C5 -31°; C2-O4-C5-C6 148°; C10-C11-S12-H23 179°	0.098
4	C1-C2-O4-C5 32°; C2-O4-C5-C6 -149°; C10-C11-S12-H23 -2°	0.108

O=C(O)[C@H]1C=CC1:

conformer	shape	ΔE (eV)
1	O1-C2-O3-H8 1°; O1-C2-C4-C5 -97°	0.000
2	O1-C2-O3-H8 -178°; O1-C2-C4-C5 150°	0.146

S/C=C/C=C/C=C\Cc1ccccc1:

conformer	shape	ΔE (eV)
1	H15-S1-C2-C3 -1°; C2-C3-C4-C5 180°; C4-C5-C6-C7 179°; C6-C7-C8-C9 -110°; C7-C8-C9-C10 -124°	0.000
2	H15-S1-C2-C3 173°; C2-C3-C4-C5 -178°; C4-C5-C6-C7 -179°; C6-C7-C8-C9 110°; C7-C8-C9-C10 122°	0.013
3	H15-S1-C2-C3 0°; C2-C3-C4-C5 180°; C4-C5-C6-C7 180°; C6-C7-C8-C9 -63°; C7-C8-C9-C10 -38°	0.049
4	H15-S1-C2-C3 -153°; C2-C3-C4-C5 -180°; C4-C5-C6-C7 -179°; C6-C7-C8-C9 68°; C7-C8-C9-C10 -148°	0.062
5	H15-S1-C2-C3 -166°; C2-C3-C4-C5 -180°; C4-C5-C6-C7 35°; C6-C7-C8-C9 -101°; C7-C8-C9-C10 -161°	0.121

CP(C)C[C@H](CO)B(O)O:

conformer	shape	ΔE (eV)
1	C1-P2-C4-C5 75°; P2-C4-C5-C6 -174°; C4-C5-C6-O7 -60°; C5-C6-O7-H22 -163°; C4-C5-B8-O9 156°	0.000
2	C1-P2-C4-C5 -96°; P2-C4-C5-C6 67°; C4-C5-C6-O7 -70°; C5-C6-O7-H22 -65°; C4-C5-B8-O9 41°	0.018
3	C1-P2-C4-C5 177°; P2-C4-C5-C6 -162°; C4-C5-C6-O7 -64°; C5-C6-O7-H22 -179°; C4-C5-B8-O9 80°; hydrogen bond O9-H···O7 1.93 Å	0.027
4	C1-P2-C4-C5 80°; P2-C4-C5-C6 -174°; C4-C5-C6-O7 -178°; C5-C6-O7-H22 -69°; C4-C5-B8-O9 54°	0.131
5	C1-P2-C4-C5 103°; P2-C4-C5-C6 -67°; C4-C5-C6-O7 61°; C5-C6-O7-H22 47°; C4-C5-B8-O9 -71°	0.275

OB(O)[C@H]1CCC[C@H](C#CC2CCC2)S1:

conformer	shape	ΔE (eV)
1	H16-O1-B2-O3 -1°; O1-B2-O3-H17 -178°; O1-B2-C4-C5 34°; B2 on C4 axial; C9 on C8 equatorial	0.000
2	H16-O1-B2-O3 -178°; O1-B2-O3-H17 -3°; O1-B2-C4-C5 -38°; B2 on C4 axial; C9 on C8 equatorial	0.231
3	H16-O1-B2-O3 0°; O1-B2-O3-H17 2°; O1-B2-C4-C5 66°; B2 on C4 axial; C9 on C8 equatorial	0.311
4	H16-O1-B2-O3 -1°; O1-B2-O3-H17 1°; O1-B2-C4-C5 22°; B2 on C4 axial; C9 on C8 equatorial	0.332
5	H16-O1-B2-O3 -3°; O1-B2-O3-H17 2°; O1-B2-C4-C5 171°	0.459